Reaction thermochemistry (computed, isolated molecules, 298.15 K, machine-learned potential, ±3 kJ/mol):

reaction	reaction enthalpy (kJ/mol)
C#CC1CCN(CO)C1 + methane (C) ⇌ acetylene (C#C) + CC1CCN(CO)C1	27.9
C#CC1CCN(CO)C1 + chlorine (ClCl) ⇌ C#CC1CC(Cl)N(CO)C1 + hydrogen chloride (Cl)	-158.6
C#CC1CCN(CO)C1 + hydrogen ([H][H]) ⇌ C=CC1CCN(CO)C1	-169.4
C#CC1CCN(CO)C1 + chlorine (ClCl) ⇌ C#CC1CN(CO)CC1Cl + hydrogen chloride (Cl)	-122.1